Bond lengths and angles (calculated, isolated molecules, atoms numbered as in the SMILES, hydrogens last)

C#CC[C@H](C#CC)C=O

| bond | length (Å) |
| --- | --- |
| C1#C2 | 1.205 |
| C2-C3 | 1.459 |
| C3-C4 | 1.532 |
| C4-C5 | 1.462 |
| C5#C6 | 1.206 |
| C6-C7 | 1.459 |
| C4-C8 | 1.522 |
| C8=O9 | 1.204 |
| C1-H10 | 1.061 |
| C3-H11 | 1.090 |
| C3-H12 | 1.089 |
| C4-H13 | 1.096 |
| C7-H14 | 1.088 |
| C7-H15 | 1.088 |
| C7-H16 | 1.088 |
| C8-H17 | 1.103 |

| angle | value (degrees) |
| --- | --- |
| C1-C2-C3 | 178.8 |
| C2-C3-C4 | 111.9 |
| C3-C4-C5 | 113.3 |
| C3-C4-C8 | 111.1 |
| C5-C4-C8 | 108.6 |
| C4-C5-C6 | 177.1 |
| C5-C6-C7 | 178.9 |
| C4-C8-O9 | 123.8 |

C#CC[C@H](C=O)C(=C)C

| bond | length (Å) |
| --- | --- |
| C1#C2 | 1.205 |
| C2-C3 | 1.460 |
| C3-C4 | 1.530 |
| C4-C5 | 1.516 |
| C5=O6 | 1.206 |
| C4-C7 | 1.513 |
| C7=C8 | 1.334 |
| C7-C9 | 1.500 |
| C1-H10 | 1.061 |
| C3-H11 | 1.090 |
| C3-H12 | 1.090 |
| C4-H13 | 1.094 |
| C5-H14 | 1.105 |
| C8-H15 | 1.081 |
| C8-H16 | 1.081 |
| C9-H17 | 1.091 |
| C9-H18 | 1.087 |
| C9-H19 | 1.092 |

| angle | value (degrees) |
| --- | --- |
| C1-C2-C3 | 178.6 |
| C2-C3-C4 | 112.0 |
| C3-C4-C5 | 110.5 |
| C3-C4-C7 | 114.3 |
| C5-C4-C7 | 107.6 |
| C4-C5-O6 | 124.5 |
| C4-C7-C8 | 120.7 |
| C4-C7-C9 | 116.7 |
| C8-C7-C9 | 122.6 |

C#CC[C@H](C=O)C(C)C

| bond | length (Å) |
| --- | --- |
| C1#C2 | 1.206 |
| C2-C3 | 1.460 |
| C3-C4 | 1.530 |
| C4-C5 | 1.507 |
| C5=O6 | 1.208 |
| C4-C7 | 1.544 |
| C7-C8 | 1.526 |
| C7-C9 | 1.525 |
| C1-H10 | 1.061 |
| C3-H11 | 1.090 |
| C3-H12 | 1.089 |
| C4-H13 | 1.096 |
| C5-H14 | 1.103 |
| C7-H15 | 1.092 |
| C8-H16 | 1.089 |
| C8-H17 | 1.090 |
| C8-H18 | 1.090 |
| C9-H19 | 1.089 |
| C9-H20 | 1.092 |
| C9-H21 | 1.089 |

| angle | value (degrees) |
| --- | --- |
| C1-C2-C3 | 178.7 |
| C2-C3-C4 | 112.3 |
| C3-C4-C5 | 110.0 |
| C3-C4-C7 | 113.6 |
| C5-C4-C7 | 111.1 |
| C4-C5-O6 | 124.3 |
| C4-C7-C8 | 112.0 |
| C4-C7-C9 | 112.2 |
| C8-C7-C9 | 110.7 |

C#CC[C@H](C=O)[C@H]1CO1

| bond | length (Å) |
| --- | --- |
| C1#C2 | 1.205 |
| C2-C3 | 1.462 |
| C3-C4 | 1.537 |
| C4-C5 | 1.511 |
| C5=O6 | 1.205 |
| C4-C7 | 1.500 |
| C7-C8 | 1.456 |
| C8-O9 | 1.434 |
| O9-C7 | 1.431 |
| C1-H10 | 1.062 |
| C3-H11 | 1.091 |
| C3-H12 | 1.090 |
| C4-H13 | 1.095 |
| C5-H14 | 1.106 |
| C7-H15 | 1.084 |
| C8-H16 | 1.083 |
| C8-H17 | 1.081 |

| angle | value (degrees) |
| --- | --- |
| C1-C2-C3 | 177.4 |
| C2-C3-C4 | 112.0 |
| C3-C4-C5 | 110.4 |
| C3-C4-C7 | 111.8 |
| C5-C4-C7 | 111.8 |
| C4-C5-O6 | 124.1 |
| C4-C7-C8 | 121.3 |
| C4-C7-O9 | 114.4 |
| C8-C7-O9 | 59.5 |
| C7-C8-O9 | 59.4 |
| C8-O9-C7 | 61.1 |